## Tautomeric equilibria, calculated (isolated molecules, 298.15 K, machine-learned potential, ±2 kJ/mol)

| tautomer A | tautomer B | ΔH (A to B) (kJ/mol) | ΔG (A to B) (kJ/mol) |
| --- | --- | --- | --- |
| OC(O)=CC=COCC(F)(F)F | O=C(O)CC=COCC(F)(F)F | -88.4 | -86.0 |